**Isomers of C8H10N2OS (calculated, isolated molecules, 298.15 K, from a machine-learned potential, ±0.9 kJ/mol)**

isomer,relative enthalpy (kJ/mol)
CC(=O)N[C@@H]1N[C@@H]1c1cccs1,0.0
CC(=O)N[C@@H]1N[C@H]1c1cccs1,4.8